Deprotonation enthalpies of O=C(O)C1=CC(c2ccc(C(F)(F)F)cc2)C1, calculated (gas phase, 298.15 K, ±3 kJ/mol)

ion formed: atom; deprotonation enthalpy (kJ/mol)
O=C([O-])C1=CC(c2ccc(C(F)(F)F)cc2)C1: O; 1407.6